# Reaction energies, computed (isolated molecules, 298.15 K, ±0.7 kcal/mol)

reaction: type | reaction enthalpy (kcal/mol) | ΔG (kcal/mol)
CC(C)(CC#N)c1ccccc1 + C → CC#N + CC(C)(C)c1ccccc1: exchange of groups with methane | 2.5 | 1.1
CC(C)(CC#N)c1ccccc1 + ClCl → CC(C)(CC#N)c1ccccc1Cl + Cl: chlorination of the aromatic ring | -26.3 | -25.3
CC(C)(CC#N)c1ccccc1 + O → CC(C)(CC(N)=O)c1ccccc1: addition of water to the C≡N bond | -16.9 | -5.2
CC(C)(CC#N)c1ccccc1 + ClCl → CC(C)(c1ccccc1)C(Cl)C#N + Cl: chlorination of a saturated carbon | -23.8 | -23.1
CN(C)C(=O)CC1CCC1 + O → CNC + O=C(O)CC1CCC1: hydrolysis of the C(=O)-N bond | 5.5 | 4.6
CN(C)C(=O)CC1CCC1 + [H][H] → CCCCCC(=O)N(C)C: opening of the four-membered ring with hydrogen | -33.9 | -26.7
CN(C)C(=O)CC1CCC1 + ClCl → CN(C)C(=O)CC1CC(Cl)C1 + Cl: chlorination of a saturated carbon | -32.7 | -32.1
CN(C)C(=O)CC1CCC1 + ClCl → CN(CCl)C(=O)CC1CCC1 + Cl: chlorination of a saturated carbon | -31.7 | -30.6
Oc1ccc2ccc(F)cc2n1 + ClCl → Oc1ccc2cc(Cl)c(F)cc2n1 + Cl: chlorination of the aromatic ring | -26.3 | -25.8
Oc1ccc2ccc(F)cc2n1 + ClCl → Oc1ccc2ccc(F)c(Cl)c2n1 + Cl: chlorination of the aromatic ring | -25.1 | -24.6
Oc1ccc2ccc(F)cc2n1 + O[N+](=O)[O-] → O=[N+]([O-])c1cc2ccc(O)nc2cc1F + O: nitration of the aromatic ring with nitric acid | -22.9 | -21.6
Oc1ccc2ccc(F)cc2n1 + O[N+](=O)[O-] → O=[N+]([O-])c1cc(O)nc2cc(F)ccc12 + O: nitration of the aromatic ring with nitric acid | -24.1 | -22.8